## Electron affinities of radicals, calculated (gas phase, 298.15 K, ±0.5 kcal/mol)

{"radical": "CC(=O)C[C](NC(F)F)C(=O)O", "anion": "CC(=O)C[C-](NC(F)F)C(=O)O", "electron_affinity_kcal_per_mol": 44.3}
{"radical": "CC(=O)CC([N]C(F)F)C(=O)O", "anion": "CC(=O)CC([N-]C(F)F)C(=O)O", "electron_affinity_kcal_per_mol": 79.9}
{"radical": "CC(=O)CC(NC(F)F)C([O])=O", "anion": "CC(=O)CC(NC(F)F)C(=O)[O-]", "electron_affinity_kcal_per_mol": 96.2}